Computed deprotonation enthalpies (isolated molecules, 298.15 K, machine-learned potential, ±0.02 eV)

**CC(C)c1ccc(CN)s1**

ion formed: atom; deprotonation enthalpy (eV)
CC(C)c1ccc(C[NH-])s1: N; 16.852

**O=S1(=O)CCC=C1Cl**

O=S1(=O)[CH-]CC=C1Cl: C; 15.800

**C=CNC(=O)Nc1ccc(F)cc1**

C=CNC(=O)[N-]c1ccc(F)cc1: N; 14.625
C=C[N-]C(=O)Nc1ccc(F)cc1: N; 14.763

**C=C(C)C(Cl)CCO**

C=C(C)C(Cl)CC[O-]: O; 15.970